# Geometry and vibrations of O=C(O[C@H]1CCC[C@H]1[N+](=O)[O-])c1cccc(S(=O)(=O)C/C=N/O)c1, C14H16N2O7S (computed, gas phase, Å, at the energy minimum)

40
O=C(O[C@H]1CCC[C@H]1[N+](=O)[O-])c1cccc(S(=O)(=O)C/C=N/O)c1 C14H16N2O7S
C -3.61 0.93 -1.83
H -4.22 1.52 -2.50
H 2.64 -0.97 0.31
C 2.46 -1.91 0.84
C 0.59 2.32 -2.35
C -2.28 0.69 -2.15
H 4.28 -1.45 1.94
H -3.71 -0.78 1.10
C -3.32 -0.36 0.18
H -0.43 -0.26 -1.60
O -0.69 0.44 -4.20
H 0.71 -2.86 1.71
H 2.58 -2.73 0.13
C -0.64 2.78 -3.04
H 0.35 -1.15 3.37
C 3.37 -2.03 2.07
C 2.54 -1.51 3.27
O -1.56 -1.92 1.79
N 1.22 0.40 2.33
O 2.30 0.92 2.04
O 1.86 1.94 -0.60
H -5.17 0.56 -0.40
O -2.69 1.91 -4.40
H 2.35 -2.31 3.98
H 3.04 -0.70 3.81
C -1.46 -0.07 -1.33
H -0.43 3.33 -3.95
H 3.66 -3.06 2.24
H 1.79 2.06 0.36
C -1.99 -0.59 -0.15
O 0.14 0.97 2.26
H -1.28 3.37 -2.38
S -1.61 1.39 -3.63
C -1.15 -1.35 0.81
C 1.20 -1.05 2.71
N 0.66 2.46 -1.08
O 0.16 -1.30 0.48
C -4.13 0.39 -0.66
C 1.06 -1.87 1.42
H 1.38 1.84 -2.91

Vibrational wavenumbers, cm⁻¹: 20, 33, 38, 45, 54, 68, 85, 92, 106, 113, 134, 160, 178, 189, 209, 236, 247, 285, 294, 294, 304, 336, 341, 373, 392, 432, 432, 464, 496, 515, 537, 571, 593, 607, 619, 637, 669, 694, 727, 746, 761, 770, 785, 795, 837, 866, 874, 893, 903, 914, 940, 950, 969, 972, 997, 1014, 1016, 1019, 1038, 1064, 1090, 1091, 1106, 1119, 1152, 1161, 1182, 1183, 1192, 1198, 1231, 1260, 1264, 1280, 1290, 1296, 1313, 1324, 1326, 1342, 1346, 1354, 1370, 1381, 1398, 1417, 1428, 1452, 1452, 1481, 1502, 1514, 1520, 1604, 1628, 1647, 1691, 1786, 3066, 3072, 3074, 3079, 3084, 3124, 3135, 3141, 3145, 3151, 3165, 3199, 3211, 3218, 3230, 3759
Zero-point energy: 191.5 kcal/mol
Entropy at 298.15 K (vibrations below 60 cm^-1 counted as 60): 654.6 J/(mol K)
Rotational constants (GHz): 0.399, 0.152, 0.129